Calculated bond dissociation enthalpies (gas phase, 298.15 K, machine-learned potential, ±2 kJ/mol)

C=CSC(C=C)C(C)C:

bond: radicals formed; bond dissociation enthalpy (kJ/mol)
- C-H: [CH]=CC(SC=C)C(C)C + [H]; 465.9
- C-H: [CH]=CSC(C=C)C(C)C + [H]; 464.2
- C-H: C=[C]C(SC=C)C(C)C + [H]; 451.3
- C-H: C=[C]SC(C=C)C(C)C + [H]; 432.5
- C-H: [CH2]C(C)C(C=C)SC=C + [H]; 426.1
- C-H: C=CSC(C=C)[C](C)C + [H]; 402.4
- C-C: C=CS[CH]C(C)C + [CH]=C; 394.3
- C-C: C=CSC([CH]C)C=C + [CH3]; 365.4
- C-S: [CH]=C + C=CC([S])C(C)C; 357.6
- C-H: C=CS[C](C=C)C(C)C + [H]; 341.8
- C-C: C=C[CH]SC=C + C[CH]C; 292.3
- C-S: C=C[S] + C=C[CH]C(C)C; 226.0

C=CSC(C=C)C(F)F:

- C-F: C=CSC([CH]F)C=C + [F]; 499.5
- C-H: [CH]=CC(SC=C)C(F)F + [H]; 469.3
- C-H: [CH]=CSC(C=C)C(F)F + [H]; 467.1
- C-H: C=[C]C(SC=C)C(F)F + [H]; 454.2
- C-H: C=[C]SC(C=C)C(F)F + [H]; 436.5
- C-H: C=CSC(C=C)[C](F)F + [H]; 423.9
- C-C: C=CS[CH]C(F)F + [CH]=C; 392.3
- C-S: [CH]=C + C=CC([S])C(F)F; 357.3
- C-H: C=CS[C](C=C)C(F)F + [H]; 349.4
- C-C: C=C[CH]SC=C + F[CH]F; 311.4
- C-S: C=C[S] + C=C[CH]C(F)F; 221.1

C=CSC(C=C)C=C:

- C-H: [CH]=CC(C=C)SC=C + [H]; 466.4
- C-H: [CH]=CSC(C=C)C=C + [H]; 463.1
- C-H: C=[C]C(C=C)SC=C + [H]; 445.6
- C-H: C=[C]SC(C=C)C=C + [H]; 431.0
- C-S: [CH]=C + C=CC([S])C=C; 356.9
- C-C: C=C[CH]SC=C + [CH]=C; 341.4
- C-H: C=CS[C](C=C)C=C + [H]; 314.4
- C-S: C=C[S] + C=C[CH]C=C; 180.0

C=CSC(C=C)C=O:

- C-H: [CH]=CC(C=O)SC=C + [H]; 468.4
- C-H: [CH]=CSC(C=C)C=O + [H]; 465.3
- C-H: C=[C]C(C=O)SC=C + [H]; 451.3
- C-H: C=[C]SC(C=C)C=O + [H]; 434.9
- C-H: C=CSC([C]=O)C=C + [H]; 378.1
- C-S: [CH]=C + C=CC([S])C=O; 360.5
- C-C: C=CS[CH]C=O + [CH]=C; 346.9
- C-H: C=CS[C](C=C)C=O + [H]; 317.9
- C-C: C=C[CH]SC=C + [CH]=O; 267.8
- C-S: C=C[S] + C=C[CH]C=O; 197.8

C=CSC(C=C)CC:

- C-H: [CH]=CC(CC)SC=C + [H]; 466.2
- C-H: [CH]=CSC(C=C)CC + [H]; 464.4
- C-H: C=[C]C(CC)SC=C + [H]; 457.4
- C-H: C=[C]SC(C=C)CC + [H]; 434.5
- C-H: [CH2]CC(C=C)SC=C + [H]; 424.6
- C-H: C=CSC([CH]C)C=C + [H]; 411.8
- C-C: C=CS[CH]CC + [CH]=C; 397.1
- C-C: [CH2]C(C=C)SC=C + [CH3]; 375.7
- C-S: [CH]=C + C=CC([S])CC; 361.6
- C-H: C=CS[C](C=C)CC + [H]; 340.7
- C-C: C=C[CH]SC=C + [CH2]C; 299.2
- C-S: C=C[S] + C=C[CH]CC; 228.5

C=CSC(C=C)CC#N:

- C-C: [CH2]C(C=C)SC=C + [C]#N; 499.1
- C-H: [CH]=CC(CC#N)SC=C + [H]; 467.0
- C-H: [CH]=CSC(C=C)CC#N + [H]; 464.4
- C-H: C=[C]C(CC#N)SC=C + [H]; 458.2
- C-H: C=[C]SC(C=C)CC#N + [H]; 434.6
- C-C: C=CS[CH]CC#N + [CH]=C; 397.5
- C-H: C=CSC([CH]C#N)C=C + [H]; 388.3
- C-S: [CH]=C + C=CC([S])CC#N; 362.0
- C-H: C=CS[C](C=C)CC#N + [H]; 343.5
- C-C: C=C[CH]SC=C + [CH2]C#N; 267.7
- C-S: C=C[S] + C=C[CH]CC#N; 224.7